Computed bond lengths and angles of CO[C@H]1CC[C@@H](C(N)=O)[C@H](SC)C1 (gas phase, atoms numbered as in the SMILES, hydrogens last)

| bond | length (Å) |
| --- | --- |
| C1-O2 | 1.409 |
| O2-C3 | 1.419 |
| C3-C4 | 1.518 |
| C4-C5 | 1.523 |
| C5-C6 | 1.530 |
| C6-C7 | 1.516 |
| C7-N8 | 1.362 |
| C7=O9 | 1.218 |
| C6-C10 | 1.534 |
| C10-S11 | 1.819 |
| S11-C12 | 1.805 |
| C10-C13 | 1.525 |
| C13-C3 | 1.527 |

| angle | value (degrees) |
| --- | --- |
| C1-O2-C3 | 113.6 |
| O2-C3-C4 | 106.6 |
| O2-C3-C13 | 111.9 |
| C4-C3-C13 | 110.8 |
| C3-C4-C5 | 111.3 |
| C4-C5-C6 | 111.1 |
| C5-C6-C7 | 109.6 |
| C5-C6-C10 | 110.4 |
| C7-C6-C10 | 110.4 |
| C6-C7-N8 | 115.6 |
| C6-C7-O9 | 122.1 |
| N8-C7-O9 | 122.3 |
| C6-C10-S11 | 112.8 |
| C6-C10-C13 | 110.1 |